**Conformers, computed (gas phase, atoms numbered as in the SMILES, hydrogens last, ±0.004 eV)**

NC[C@@H]1CC[C@H](c2ccc(C(F)(F)F)cc2)C1:

conformer: shape, energy above the lowest (eV)
- 1: H18-N1-C2-C3 175°; N1-C2-C3-C4 -179°; C5-C6-C7-C8 129°; C9-C10-C11-F12 26°, 0.000
- 2: H18-N1-C2-C3 68°; N1-C2-C3-C4 -65°; C5-C6-C7-C8 127°; C9-C10-C11-F12 84°, 0.003
- 3: H18-N1-C2-C3 58°; N1-C2-C3-C4 -63°; C5-C6-C7-C8 -62°; C9-C10-C11-F12 -110°, 0.015
- 4: H18-N1-C2-C3 -58°; N1-C2-C3-C4 -63°; C5-C6-C7-C8 129°; C9-C10-C11-F12 154°, 0.016
- 5: H18-N1-C2-C3 176°; N1-C2-C3-C4 -177°; C5-C6-C7-C8 47°; C9-C10-C11-F12 149°, 0.027

C(=C\c1cccs1)/OCc1ccncc1:

- 1: C1-C2-C3-C4 178°; C2-C1-O8-C9 -4°; C1-O8-C9-C10 75°; O8-C9-C10-C11 20°, 0.000
- 2: C1-C2-C3-C4 174°; C2-C1-O8-C9 -5°; C1-O8-C9-C10 76°; O8-C9-C10-C11 27°, 0.001
- 3: C1-C2-C3-C4 -167°; C2-C1-O8-C9 1°; C1-O8-C9-C10 -179°; O8-C9-C10-C11 -162°, 0.011
- 4: C1-C2-C3-C4 32°; C2-C1-O8-C9 0°; C1-O8-C9-C10 -180°; O8-C9-C10-C11 -170°, 0.041

CON1CCN(c2ccccc2)CC1:

- 1: C1-O2-N3-C4 -119°; C5-N6-C7-C8 -173°, 0.000
- 2: C1-O2-N3-C4 59°; C5-N6-C7-C8 5°, 0.231
- 3: C1-O2-N3-C4 141°; C5-N6-C7-C8 158°, 0.274

Nc1cccc(NS(=O)(=O)C2CCCCCC2)c1:

- 1: H19-N1-C2-C3 -159°; C5-C6-N7-S8 125°; C6-N7-S8-O9 64°; N7-S8-C11-C12 175°, 0.000
- 2: H19-N1-C2-C3 -159°; C5-C6-N7-S8 -138°; C6-N7-S8-O9 -64°; N7-S8-C11-C12 61°, 0.004
- 3: H19-N1-C2-C3 -25°; C5-C6-N7-S8 -55°; C6-N7-S8-O9 65°; N7-S8-C11-C12 170°, 0.008
- 4: H19-N1-C2-C3 -159°; C5-C6-N7-S8 123°; C6-N7-S8-O9 55°; N7-S8-C11-C12 -62°, 0.031
- 5: H19-N1-C2-C3 -25°; C5-C6-N7-S8 -45°; C6-N7-S8-O9 -166°; N7-S8-C11-C12 175°, 0.031